## Computed reaction enthalpies from bond strengths (isolated molecules, 298.15 K, bond dissociation enthalpies in kJ/mol, from a machine-learned potential, ±2 kJ/mol)

C=Cc1nc(S(C)(=O)=O)c[nH]1 + hydrogen peroxide, OO → water, O + C=C(O)c1nc(S(C)(=O)=O)c[nH]1: ΔH -293.8 kJ/mol
  broken: H-C in C=Cc1nc(S(C)(=O)=O)c[nH]1 448.7, O-O in hydrogen peroxide, OO 209.5
  formed: H-O in water, O 496.4, C-O in C=C(O)c1nc(S(C)(=O)=O)c[nH]1 455.6

CC(=O)Nc1c[nH]c(C(=O)O)n1 + hydrogen, [H][H] → CC(=O)Nc1c[nH]c(C=O)n1 + water, O: ΔH 12.1 kJ/mol
  broken: C-O in CC(=O)Nc1c[nH]c(C(=O)O)n1 466.4, H-H in hydrogen, [H][H] 435.4
  formed: C-H in CC(=O)Nc1c[nH]c(C=O)n1 393.3, O-H in water, O 496.4

CC(=O)Nc1c[nH]c(CN)n1 + water, O → CC(=O)Nc1c[nH]c(O)n1 + methylamine, CN: ΔH 45.4 kJ/mol
  broken: C-C in CC(=O)Nc1c[nH]c(CN)n1 436.7, O-H in water, O 496.4
  formed: C-O in CC(=O)Nc1c[nH]c(O)n1 499.9, C-H in methylamine, CN 387.8

CC(=O)Nc1c[nH]c(Cc2ccccc2)n1 + ammonia, N → aminomethylbenzene, NCc1ccccc1 + CC(=O)Nc1c[nH]cn1: ΔH 64.2 kJ/mol
  broken: C-C in CC(=O)Nc1c[nH]c(Cc2ccccc2)n1 413.5, N-H in ammonia, N 448.6
  formed: C-N in aminomethylbenzene, NCc1ccccc1 305.6, C-H in CC(=O)Nc1c[nH]cn1 492.3